**Calculated conformers (gas phase, atoms numbered as in the SMILES, hydrogens last, ±0.004 eV)**

COc1ccc(C/N=C/c2cccs2)cc1

conformer,shape,energy above the lowest (eV)
1,C1-O2-C3-C4 0°; C5-C6-C7-N8 -128°; C6-C7-N8-C9 122°; N8-C9-C10-C11 180°,0.000
2,C1-O2-C3-C4 0°; C5-C6-C7-N8 -43°; C6-C7-N8-C9 -122°; N8-C9-C10-C11 -180°,0.004
3,C1-O2-C3-C4 180°; C5-C6-C7-N8 -157°; C6-C7-N8-C9 122°; N8-C9-C10-C11 180°,0.005
4,C1-O2-C3-C4 1°; C5-C6-C7-N8 -101°; C6-C7-N8-C9 -116°; N8-C9-C10-C11 179°,0.008
5,C1-O2-C3-C4 1°; C5-C6-C7-N8 119°; C6-C7-N8-C9 -122°; N8-C9-C10-C11 -1°,0.066

CP(C)/C=N/CB(O)O

conformer,shape,energy above the lowest (eV)
1,C1-P2-C4-N5 -127°; C4-N5-C6-B7 -131°; N5-C6-B7-O8 -12°; C6-B7-O8-H19 1°; C6-B7-O9-H20 178°; hydrogen bond O8-H···N5 2.21 Å,0.000
2,C1-P2-C4-N5 -168°; C4-N5-C6-B7 -128°; N5-C6-B7-O8 169°; C6-B7-O8-H19 178°; C6-B7-O9-H20 1°; hydrogen bond O9-H···N5 2.23 Å,0.076
3,C1-P2-C4-N5 -25°; C4-N5-C6-B7 -131°; N5-C6-B7-O8 169°; C6-B7-O8-H19 -2°; C6-B7-O9-H20 1°; hydrogen bond O9-H···N5 2.20 Å,0.103
4,C1-P2-C4-N5 103°; C4-N5-C6-B7 -128°; N5-C6-B7-O8 170°; C6-B7-O8-H19 -2°; C6-B7-O9-H20 0°; hydrogen bond O9-H···N5 2.22 Å,0.188

CP(C)/C=N\CB(O)O

conformer,shape,energy above the lowest (eV)
1,C1-P2-C4-N5 -173°; C4-N5-C6-B7 -144°; N5-C6-B7-O8 172°; C6-B7-O8-H19 179°; C6-B7-O9-H20 1°; hydrogen bond O9-H···N5 2.17 Å,0.000
2,C1-P2-C4-N5 72°; C4-N5-C6-B7 -113°; N5-C6-B7-O8 -17°; C6-B7-O8-H19 1°; C6-B7-O9-H20 178°; hydrogen bond O8-H···N5 2.26 Å,0.007
3,C1-P2-C4-N5 -88°; C4-N5-C6-B7 -91°; N5-C6-B7-O8 -99°; C6-B7-O8-H19 2°; C6-B7-O9-H20 0°,0.210
4,C1-P2-C4-N5 -91°; C4-N5-C6-B7 -88°; N5-C6-B7-O8 -169°; C6-B7-O8-H19 -177°; C6-B7-O9-H20 179°,0.322

CP(C)/C=N\CC(C)(C)C

conformer,shape,energy above the lowest (eV)
1,C1-P2-C4-N5 174°; C4-N5-C6-C7 141°; N5-C6-C7-C8 -60°,0.000
2,C1-P2-C4-N5 -71°; C4-N5-C6-C7 -144°; N5-C6-C7-C8 60°,0.000
3,C1-P2-C4-N5 -141°; C4-N5-C6-C7 -114°; N5-C6-C7-C8 -58°,0.022
4,C1-P2-C4-N5 179°; C4-N5-C6-C7 136°; N5-C6-C7-C8 -61°,0.034